Geometry (computed, gas phase, Å, at the energy minimum)

26
C11H12O3
H -0.4876 -2.0291 4.6347
C 1.3799 1.4672 -3.9418
C 1.4744 0.1155 -4.2658
C -0.8177 -2.3565 3.6500
C 1.0443 -0.8473 -3.3614
C 0.8531 1.8519 -2.7190
H -1.8911 -2.5600 3.6812
H -2.2637 -0.3781 3.0423
H -1.4612 1.6900 1.7570
C -1.1989 -0.1832 2.8760
H 0.1452 -0.5967 0.5313
H 0.1926 -1.2221 -1.4372
O -0.5241 -1.3836 2.6614
C -1.0083 0.7084 1.6893
H 0.7589 2.8943 -2.4515
H 1.1099 -1.8961 -3.6128
O -0.4595 2.5294 -0.3591
C 0.5295 -0.4631 -2.1277
C -0.3075 0.3800 0.6030
C 0.4294 0.8892 -1.7992
O -0.7770 0.4652 4.0539
H 1.8812 -0.1846 -5.2211
H 0.1146 0.7909 3.8989
H 1.7150 2.2165 -4.6448
H -0.2883 -3.2600 3.3660
C -0.1429 1.3620 -0.5037

Structure: CO[C@@H](O)/C=C/C(=O)c1ccccc1

26
C11H12O3
C -4.1462 2.4099 0.5092
C 0.4350 -0.1957 0.4304
C 1.6777 -0.6800 -0.2329
H -0.6691 -2.0728 0.1292
O -3.7154 1.0609 0.4481
C 2.8419 -2.0795 -1.8188
C -0.7916 -1.0170 0.3247
O -2.1374 1.2701 2.0768
C 4.0718 -0.5000 -0.4749
H 2.8210 -2.8457 -2.5802
H -1.1754 1.3064 2.1605
H 0.7244 -2.1265 -1.5126
C 2.8919 -0.0893 0.1257
O 0.4477 0.8547 1.0615
C 4.0479 -1.4960 -1.4487
H -3.5634 3.0294 -0.1784
H -4.0503 2.8058 1.5182
C -2.3642 0.9210 0.7309
H 5.0093 -0.0453 -0.1888
H -5.1883 2.4174 0.2062
H -1.7718 1.5804 0.0820
C -2.0268 -0.5215 0.4740
H 2.8864 0.6873 0.8767
C 1.6588 -1.6769 -1.2094
H 4.9677 -1.8139 -1.9188
H -2.8814 -1.1831 0.4093

Structure: CO[C@@H](O)/C=C\C(=O)c1ccccc1

22
C7H10O5
O -2.7287 0.9506 0.7325
H -3.2456 -0.9990 1.2332
C -3.2241 0.8019 -0.5834
C -0.1145 -0.0594 0.2042
H -2.4813 0.3438 -1.2432
O 3.7615 -1.3375 -0.2471
C 0.9857 -0.5821 -0.3384
O -1.0739 -2.1650 0.7436
O 1.8551 1.6199 -0.8401
H -2.2194 -0.1047 2.3690
H 1.0947 -1.6586 -0.3987
C -2.4166 -0.2898 1.3118
C 3.3874 -0.0602 -0.1289
H 4.5629 -1.4504 0.2800
C 2.1101 0.2477 -0.8907
H 2.2811 -0.0582 -1.9290
H -4.1276 0.1863 -0.5906
C -1.1767 -0.9551 0.7285
H -0.2591 1.0092 0.2622
O 3.9847 0.7658 0.5100
H 2.5039 1.9992 -0.2342
H -3.4594 1.7957 -0.9508

Structure: COCC(=O)/C=C/[C@@H](O)C(=O)O

22
C7H10O5
H -2.3774 0.3627 0.3333
H -3.7474 0.0874 -1.9490
C 0.2317 0.5583 -0.5757
O 2.6520 1.1591 0.8044
H 1.1084 0.9400 -1.0783
C 0.3776 0.2511 0.8521
H -1.3068 -1.6213 0.5717
H 3.7163 -0.5016 1.4396
H 1.1679 1.8646 1.9716
C 3.3713 -0.0266 0.5179
O -0.4018 -0.4654 1.4699
O -3.2972 -1.8349 -1.6714
H 2.7609 -0.7436 -0.0400
C 1.5291 0.9028 1.6027
H -0.9463 0.7696 -2.2885
C -2.5195 -1.4088 -0.8580
H 4.2268 0.2576 -0.0862
O -1.8260 -2.1840 -0.0423
C -2.2913 0.1038 -0.7253
H 1.7702 0.2711 2.4622
C -0.9296 0.4804 -1.2444
O -3.2689 0.7779 -1.4665

Structure: COCC(=O)/C=C\[C@@H](O)C(=O)O

25
C8H12O5
O 2.5880 -0.2799 0.3433
H -1.4441 1.4984 3.5446
C 1.7095 -0.3371 -1.8714
H -1.7808 -1.3576 1.2921
H 0.4699 0.3365 -4.7472
C 1.9281 0.4937 -0.6151
H 1.8587 -0.7534 -4.4709
H -3.1659 -1.3655 2.4073
C 0.0766 0.7107 1.0494
C 0.9270 -0.3695 -4.0651
H 2.6626 -1.1679 -0.0287
C -1.2345 1.2843 1.4431
H -1.7674 -2.4223 2.7125
C -1.8210 0.8260 2.7722
O 1.1834 0.3730 -2.8622
O -1.8233 2.1112 0.7759
H 0.5787 0.0409 1.7319
H 0.2555 -1.1970 -3.8554
C -2.0777 -1.4506 2.3410
O -1.4483 -0.4751 3.1475
H -2.9074 0.9395 2.7146
O 1.9869 -1.5092 -1.9301
C 0.6098 1.0255 -0.1318
H 0.0808 1.7002 -0.7945
H 2.5549 1.3451 -0.9029

Structure: COCC(=O)/C=C/[C@@H](O)C(=O)OC

25
C8H12O5
H -2.4011 -1.8080 -1.5877
C -2.3147 0.8155 0.2408
H 3.1885 -1.1781 -2.3834
O -1.7739 2.6267 1.6907
H -0.0035 2.6978 -0.0756
C 2.6607 -0.9856 0.8169
O -1.8974 -0.2861 -0.3674
H 2.6777 -2.4952 -1.3023
C -1.2647 1.4303 1.1572
H -1.0686 0.6980 1.9420
O -3.4160 1.2955 0.1177
H -3.1828 -0.2543 -1.9989
C 2.6460 -1.4159 -1.4738
C -2.8831 -0.9210 -1.1950
H -2.6935 2.6818 1.3996
C 0.0018 1.7283 0.4094
H 1.6017 -1.1087 -1.5880
H 1.9387 1.3217 -0.2608
O 0.4265 -0.9209 1.6196
C 1.0941 0.9597 0.3088
H 2.5580 -2.0588 0.9995
O 3.2794 -0.7216 -0.4172
H 3.3023 -0.5598 1.5899
C 1.2782 -0.3563 0.9605
H -3.7544 -1.1850 -0.6024

Structure: COCC(=O)/C=C\[C@@H](O)C(=O)OC